## Electron affinities of radicals (computed, gas phase, 298.15 K, machine-learned potential, ±0.02 eV)

| radical | anion | electron affinity (eV) |
| --- | --- | --- |
| CC(CC[NH])N=[N+]=[N-] | CC(CC[NH-])N=[N+]=[N-] | 1.112 |